**Conformers (calculated, gas phase, atoms numbered as in the SMILES, hydrogens last, ±0.4 kJ/mol)**

**C=C[C@H](O/C=C/NC(C)=O)c1ccccc1**

conformer	shape	energy above the lowest (kJ/mol)
1	C1-C2-C3-O4 -124°; C2-C3-O4-C5 166°; C3-O4-C5-C6 2°; C5-C6-N7-C8 179°; C6-N7-C8-C9 178°	0.00
2	C1-C2-C3-O4 131°; C2-C3-O4-C5 163°; C3-O4-C5-C6 6°; C5-C6-N7-C8 1°; C6-N7-C8-C9 179°	3.80
3	C1-C2-C3-O4 6°; C2-C3-O4-C5 81°; C3-O4-C5-C6 -8°; C5-C6-N7-C8 178°; C6-N7-C8-C9 -179°	4.14
4	C1-C2-C3-O4 6°; C2-C3-O4-C5 82°; C3-O4-C5-C6 -8°; C5-C6-N7-C8 -177°; C6-N7-C8-C9 177°	4.26
5	C1-C2-C3-O4 -2°; C2-C3-O4-C5 166°; C3-O4-C5-C6 5°; C5-C6-N7-C8 0°; C6-N7-C8-C9 180°	4.38

**C=C[C@H](O/C=C\NC(C)=O)c1ccccc1**

conformer	shape	energy above the lowest (kJ/mol)
1	C1-C2-C3-O4 -122°; C2-C3-O4-C5 172°; C3-O4-C5-C6 -163°; C5-C6-N7-C8 179°; C6-N7-C8-C9 -179°	0.00
2	C1-C2-C3-O4 -2°; C2-C3-O4-C5 172°; C3-O4-C5-C6 155°; C5-C6-N7-C8 180°; C6-N7-C8-C9 179°	0.21
3	C1-C2-C3-O4 -121°; C2-C3-O4-C5 174°; C3-O4-C5-C6 177°; C5-C6-N7-C8 -178°; C6-N7-C8-C9 -180°	0.25
4	C1-C2-C3-O4 -121°; C2-C3-O4-C5 173°; C3-O4-C5-C6 167°; C5-C6-N7-C8 -179°; C6-N7-C8-C9 180°	0.30
5	C1-C2-C3-O4 -122°; C2-C3-O4-C5 174°; C3-O4-C5-C6 176°; C5-C6-N7-C8 -178°; C6-N7-C8-C9 179°	0.31